Reaction enthalpies from bond strengths (calculated, isolated molecules, 298.15 K, bond dissociation enthalpies in kJ/mol, from a machine-learned potential, ±2 kJ/mol)

COC(=O)C=COCC=O + N (ammonia) -> NC=O (formamide) + COC=CC(=O)OC; broken C-C in COC(=O)C=COCC=O 335, N-H in N (ammonia) 449; formed C-N in NC=O (formamide) 416, C-H in COC=CC(=O)OC 416; ΔH 784 - 832 = -48 kJ/mol